Calculated positions (nm) and forces (kJ/mol/nm, ±9), one bond to hydrogen stretched or pressed. Atoms in the order of the SMILES, hydrogens last

molecule                 bond    relaxed length (nm)  length (nm)  force on H, away from its neighbour (kJ/mol/nm)  energy above the relaxed shape (kJ/mol)
C[Si](C)(C)C(=O)CC(=O)O  C1–H12  0.1090               0.1003       3559                                             14.2
CC#C[C@@](N)(O)CC        C7–H15  0.1093               0.1313       -3724                                            50.3
CC/C=C/COS(C)(=O)=O      C3–H16  0.1087               0.1000       3582                                             14.1

C[Si](C)(C)C(=O)CC(=O)O

atom  x (nm)   y (nm)   z (nm)   Fx (kJ/mol/nm)  Fy (kJ/mol/nm)  Fz (kJ/mol/nm)
C1    0.0439   -0.2077  -0.1664  2586            -371            2140
Si2   0.0583   -0.0606  -0.0529  37              -19             22
C3    0.2027   -0.0799  0.0625   -7              8               30
C4    0.0673   0.0975   -0.1518  0               -9              9
C5    -0.1024  -0.0669  0.0537   20              21              -16
O6    -0.1343  -0.1744  0.1016   -15             -12             12
C7    -0.1920  0.0537   0.0799   -6              -12             -8
C8    -0.1188  0.1616   0.1543   23              12              28
O9    0.0010   0.1709   0.1635   -12             -4              -3
O10   -0.2031  0.2498   0.2107   -22             -13             -19
H11   0.1352   -0.2204  -0.2248  38              -4              59
H12   -0.0326  -0.1978  -0.2305  -2718           370             -2268
H13   0.0275   -0.2985  -0.1083  62              15              37
H14   0.2957   -0.0889  0.0063   8               0               -8
H15   0.1909   -0.1701  0.1228   0               6               -6
H16   0.2104   0.0057   0.1294   3               -7              -6
H17   0.1539   0.0947   -0.2182  -3              6               0
H18   0.0772   0.1844   -0.0869  2               -3              -4
H19   -0.0211  0.1106   -0.2145  -7              4               -9
H20   -0.2805  0.0231   0.1355   -3              5               4
H21   -0.2245  0.0968   -0.0152  0               -2              0
H22   -0.1481  0.3156   0.2553   16              12              9

CC#C[C@@](N)(O)CC

atom  x (nm)   y (nm)   z (nm)   Fx (kJ/mol/nm)  Fy (kJ/mol/nm)  Fz (kJ/mol/nm)
C1    0.0950   -0.0140  -0.3171  20              -10             19
C2    0.0560   -0.0321  -0.1776  3               8               10
C3    0.0240   -0.0456  -0.0620  24              50              -1
C4    -0.0124  -0.0660  0.0793   -95             -112            255
N5    -0.1543  -0.0929  0.0862   2               21              5
O6    0.0676   -0.1715  0.1340   0               3               -19
C7    0.0210   0.0557   0.1649   -848            -668            2909
C8    -0.0482  0.1833   0.1207   -76             -54             217
H9    0.0086   -0.0225  -0.3826  -6              1               -8
H10   0.1680   -0.0890  -0.3467  -12             5               2
H11   0.1396   0.0842   -0.3318  -9              -2              1
H12   -0.1800  -0.1666  0.0221   -4              -24             -29
H13   -0.1772  -0.1231  0.1801   15              17              1
H14   0.0667   -0.2443  0.0714   4               -6              -16
H15   -0.0125  0.0248   0.2880   972             852             -3493
H16   0.1293   0.0675   0.1633   -35             -43             196
H17   -0.1563  0.1721   0.1242   7               2               -14
H18   -0.0198  0.2662   0.1853   3               -6              -5
H19   -0.0204  0.2090   0.0186   38              -32             -29

CC/C=C/COS(C)(=O)=O

atom  x (nm)   y (nm)   z (nm)   Fx (kJ/mol/nm)  Fy (kJ/mol/nm)  Fz (kJ/mol/nm)
C1    -0.2862  -0.1339  -0.0221  8               12              1
C2    -0.1792  -0.1779  -0.1220  35              -66             28
C3    -0.0727  -0.0740  -0.1350  988             -3039           1140
C4    0.0544   -0.0910  -0.0988  30              -116            46
C5    0.1548   0.0185   -0.1067  12              -6              -16
O6    0.2038   0.0565   0.0256   15              -15             -12
S7    0.1001   0.1280   0.1214   -9              47              1
C8    0.2154   0.2183   0.2182   -26             29              1
O9    0.0207   0.2181   0.0440   3               -17             7
O10   0.0362   0.0318   0.2044   -12             -16             3
H11   -0.2420  -0.1163  0.0758   2               -7              5
H12   -0.3332  -0.0410  -0.0544  -8              2               2
H13   -0.3639  -0.2095  -0.0122  -3              -2              -5
H14   -0.2255  -0.1955  -0.2193  1               0               -5
H15   -0.1344  -0.2720  -0.0901  -18             -12             -2
H16   -0.1013  0.0159   -0.1683  -1034           3212            -1201
H17   0.0879   -0.1857  -0.0582  15              0               1
H18   0.2459   -0.0119  -0.1578  -22             6               14
H19   0.1134   0.1070   -0.1545  -2              14              -5
H20   0.2839   0.1481   0.2644   15              -14             8
H21   0.1571   0.2700   0.2940   14              -10             -12
H22   0.2675   0.2889   0.1545   -2              -5              2